Geometry and vibrations (computed, gas phase, Å, at the energy minimum)

N#Cc1cccc(CCBr)c1, C9H8BrN

Vibrational wavenumbers, cm⁻¹: 28, 70, 76, 142, 146, 192, 264, 340, 385, 461, 472, 553, 563, 597, 685, 710, 747, 762, 817, 914, 928, 941, 987, 1003, 1017, 1061, 1106, 1143, 1172, 1190, 1237, 1270, 1293, 1325, 1346, 1353, 1466, 1486, 1502, 1521, 1631, 1653, 2281, 3061, 3099, 3111, 3167, 3177, 3188, 3202, 3216
Zero-point energy: 3.971 eV
Entropy at 298.15 K (vibrations below 60 cm^-1 counted as 60): 434.1 J/(mol K)
Rotational constants (GHz): 1.935, 0.274, 0.246

19
N#Cc1cccc(CCBr)c1
N -0.434 -3.598 2.583
C -0.289 -2.533 2.153
C -0.114 -1.212 1.620
C 0.427 -0.206 2.421
C 0.580 1.070 1.895
C 0.198 1.336 0.585
C -0.345 0.336 -0.222
C -0.713 0.619 -1.655
C 0.486 0.372 -2.554
Br 0.045 0.733 -4.412
C -0.496 -0.943 0.305
H 0.716 -0.426 3.438
H 0.993 1.857 2.509
H 0.312 2.336 0.186
H -1.040 1.652 -1.764
H -1.536 -0.022 -1.968
H 1.317 1.025 -2.307
H 0.813 -0.662 -2.516
H -0.919 -1.735 -0.298

N#Cc1cccc(CCCc2ccccc2)c1, C16H15N

Vibrational wavenumbers, cm⁻¹: 17, 23, 47, 65, 97, 145, 148, 201, 216, 302, 348, 363, 388, 411, 416, 460, 474, 489, 537, 562, 576, 628, 635, 704, 712, 719, 753, 765, 811, 824, 862, 875, 913, 924, 936, 938, 990, 998, 1001, 1007, 1017, 1020, 1027, 1051, 1081, 1104, 1116, 1166, 1173, 1182, 1189, 1191, 1200, 1232, 1267, 1295, 1314, 1328, 1346, 1352, 1368, 1384, 1392, 1465, 1484, 1489, 1495, 1497, 1522, 1534, 1630, 1632, 1652, 1654, 2280, 3032, 3038, 3044, 3073, 3085, 3093, 3168, 3170, 3175, 3186, 3192, 3195, 3199, 3207, 3214
Zero-point energy: 7.221 eV
Entropy at 298.15 K (vibrations below 60 cm^-1 counted as 60): 506.5 J/(mol K)
Rotational constants (GHz): 0.717, 0.325, 0.241

32
N#Cc1cccc(CCCc2ccccc2)c1
N -1.035 0.366 -4.701
C -0.271 -0.013 -3.917
C 0.672 -0.476 -2.940
C 2.023 -0.578 -3.271
C 2.920 -1.025 -2.310
C 2.474 -1.358 -1.037
C 1.123 -1.255 -0.694
C 0.658 -1.586 0.699
C 1.203 -0.620 1.754
C 0.789 0.835 1.523
C -0.705 1.035 1.493
C -1.494 0.683 2.590
C -2.873 0.845 2.558
C -3.490 1.366 1.424
C -2.716 1.728 0.329
C -1.334 1.563 0.367
C 0.226 -0.815 -1.660
H 2.355 -0.313 -4.264
H 3.968 -1.114 -2.556
H 3.184 -1.703 -0.297
H -0.432 -1.573 0.725
H 0.972 -2.600 0.953
H 0.857 -0.949 2.735
H 2.293 -0.676 1.773
H 1.212 1.188 0.581
H 1.224 1.451 2.313
H -1.025 0.280 3.479
H -3.467 0.568 3.418
H -4.563 1.489 1.397
H -3.184 2.138 -0.555
H -0.736 1.847 -0.490
H -0.826 -0.726 -1.422

N#Cc1cccc(CCF)c1, C9H8FN

Vibrational wavenumbers, cm⁻¹: 27, 92, 126, 139, 164, 260, 335, 385, 428, 462, 485, 542, 560, 636, 707, 718, 811, 862, 902, 917, 940, 990, 1004, 1018, 1063, 1103, 1120, 1175, 1192, 1226, 1267, 1280, 1321, 1347, 1379, 1422, 1469, 1480, 1518, 1524, 1631, 1654, 2281, 3051, 3059, 3101, 3119, 3187, 3192, 3204, 3216
Zero-point energy: 4.035 eV
Entropy at 298.15 K (vibrations below 60 cm^-1 counted as 60): 408.5 J/(mol K)
Rotational constants (GHz): 2.289, 0.619, 0.528

19
N#Cc1cccc(CCF)c1
N -3.139 -2.328 -2.157
C -2.380 -1.538 -1.781
C -1.438 -0.564 -1.309
C -1.565 0.771 -1.690
C -0.641 1.697 -1.225
C 0.395 1.296 -0.390
C 0.529 -0.039 -0.004
C 1.630 -0.462 0.928
C 1.303 -0.190 2.381
F 1.198 1.179 2.588
C -0.397 -0.966 -0.470
H -2.373 1.069 -2.342
H -0.730 2.734 -1.514
H 1.106 2.025 -0.026
H 2.557 0.057 0.680
H 1.817 -1.533 0.823
H 0.351 -0.638 2.665
H 2.091 -0.560 3.035
H -0.314 -2.008 -0.191

NC(=O)CCc1cccc(-c2ccccc2)c1, C15H15NO

Vibrational wavenumbers, cm⁻¹: 20, 26, 46, 60, 89, 115, 136, 193, 262, 287, 307, 324, 347, 406, 413, 436, 476, 502, 534, 540, 581, 622, 626, 643, 704, 710, 719, 724, 770, 802, 814, 851, 861, 918, 923, 941, 971, 983, 991, 993, 1006, 1014, 1019, 1031, 1048, 1074, 1096, 1103, 1119, 1173, 1183, 1191, 1204, 1220, 1230, 1297, 1310, 1323, 1328, 1349, 1361, 1367, 1418, 1455, 1480, 1488, 1495, 1519, 1542, 1622, 1631, 1636, 1650, 1656, 1764, 3047, 3059, 3098, 3116, 3166, 3176, 3179, 3183, 3188, 3190, 3197, 3199, 3208, 3601, 3740
Zero-point energy: 7.217 eV
Entropy at 298.15 K (vibrations below 60 cm^-1 counted as 60): 514.5 J/(mol K)
Rotational constants (GHz): 0.778, 0.299, 0.237

32
NC(=O)CCc1cccc(-c2ccccc2)c1
N 2.580 0.308 -2.451
C 1.317 0.618 -2.847
O 0.837 1.723 -2.678
C 0.555 -0.492 -3.542
C -0.827 -0.678 -2.907
C -0.712 -1.108 -1.470
C -0.575 -2.455 -1.136
C -0.404 -2.835 0.190
C -0.360 -1.875 1.193
C -0.497 -0.520 0.882
C -0.439 0.515 1.936
C 0.154 1.755 1.681
C 0.212 2.731 2.669
C -0.322 2.484 3.929
C -0.916 1.255 4.194
C -0.974 0.280 3.206
C -0.679 -0.156 -0.454
H 3.074 0.988 -1.900
H 2.882 -0.647 -2.414
H 1.113 -1.429 -3.509
H 0.448 -0.201 -4.588
H -1.381 -1.423 -3.478
H -1.365 0.267 -2.973
H -0.607 -3.207 -1.915
H -0.296 -3.881 0.443
H -0.197 -2.176 2.219
H 0.583 1.952 0.707
H 0.678 3.682 2.454
H -0.279 3.244 4.696
H -1.343 1.058 5.167
H -1.460 -0.664 3.413
H -0.800 0.887 -0.714

NC(=O)CCc1cccc(C2CC2)c1, C12H15NO

Vibrational wavenumbers, cm⁻¹: 22, 29, 47, 64, 126, 158, 162, 210, 291, 322, 338, 351, 410, 436, 471, 522, 539, 561, 578, 639, 710, 718, 722, 793, 800, 809, 831, 846, 900, 912, 936, 945, 981, 987, 990, 1015, 1038, 1051, 1065, 1074, 1098, 1122, 1135, 1183, 1187, 1199, 1207, 1224, 1230, 1269, 1312, 1331, 1351, 1365, 1403, 1417, 1476, 1478, 1484, 1495, 1521, 1530, 1630, 1636, 1656, 1765, 3048, 3058, 3100, 3115, 3144, 3148, 3166, 3169, 3174, 3174, 3194, 3231, 3244, 3599, 3738
Zero-point energy: 6.721 eV
Entropy at 298.15 K (vibrations below 60 cm^-1 counted as 60): 482.6 J/(mol K)
Rotational constants (GHz): 1.071, 0.441, 0.361

29
NC(=O)CCc1cccc(C2CC2)c1
N 0.700 -2.226 -2.373
C 0.476 -0.974 -2.854
O 1.385 -0.221 -3.152
C -0.976 -0.579 -3.024
C -1.266 0.729 -2.281
C -1.135 0.560 -0.792
C -2.230 0.175 -0.021
C -2.085 -0.034 1.346
C -0.848 0.137 1.955
C 0.263 0.524 1.202
C 1.600 0.720 1.813
C 1.732 1.273 3.210
C 2.062 -0.163 2.946
C 0.100 0.732 -0.167
H 1.647 -2.465 -2.140
H -0.041 -2.741 -1.939
H -1.643 -1.368 -2.674
H -1.146 -0.443 -4.093
H -0.568 1.485 -2.639
H -2.276 1.059 -2.528
H -3.198 0.047 -0.490
H -2.940 -0.325 1.941
H -0.755 -0.028 3.021
H 2.364 1.024 1.112
H 2.545 1.956 3.403
H 0.814 1.494 3.733
H 3.099 -0.459 2.959
H 1.367 -0.915 3.291
H 0.954 1.029 -0.765

NC(=O)CCc1cccc(Cl)c1, C9H10ClNO

Vibrational wavenumbers, cm⁻¹: 22, 32, 76, 120, 168, 198, 235, 271, 318, 389, 418, 437, 453, 511, 534, 574, 619, 687, 698, 710, 794, 808, 851, 896, 925, 963, 988, 999, 1016, 1041, 1094, 1107, 1122, 1183, 1191, 1230, 1239, 1304, 1320, 1335, 1369, 1423, 1465, 1476, 1493, 1515, 1621, 1630, 1646, 1764, 3045, 3061, 3094, 3119, 3186, 3188, 3202, 3215, 3609, 3750
Zero-point energy: 4.758 eV
Entropy at 298.15 K (vibrations below 60 cm^-1 counted as 60): 447.0 J/(mol K)
Rotational constants (GHz): 1.612, 0.414, 0.390

22
NC(=O)CCc1cccc(Cl)c1
N -2.226 0.815 -1.868
C -1.320 -0.192 -1.963
O -1.649 -1.363 -1.985
C 0.130 0.237 -2.083
C 1.034 -0.632 -1.208
C 0.781 -0.396 0.257
C -0.162 -1.150 0.955
C -0.420 -0.888 2.296
C 0.255 0.129 2.963
C 1.192 0.874 2.262
Cl 2.052 2.142 3.074
C 1.460 0.624 0.924
H -1.938 1.761 -1.711
H -3.191 0.571 -1.742
H 0.249 1.291 -1.824
H 0.406 0.121 -3.132
H 0.849 -1.676 -1.456
H 2.075 -0.408 -1.442
H -0.697 -1.936 0.439
H -1.150 -1.480 2.830
H 0.067 0.339 4.005
H 2.203 1.218 0.408